## Computed reaction enthalpies from bond strengths (isolated molecules, 298.15 K, bond dissociation enthalpies in kcal/mol, from a machine-learned potential, ±0.6 kcal/mol)

C=Cc1cc(OC)ccc1S(C)(=O)=O + N → CON + C=Cc1ccccc1S(C)(=O)=O: ΔH 42.2 kcal/mol
  broken: O-C in C=Cc1cc(OC)ccc1S(C)(=O)=O 103.2, N-H in N 107.2
  formed: O-N in CON 55.3, C-H in C=Cc1ccccc1S(C)(=O)=O 112.9